Calculated positions (Å), a relaxed molecule. Atoms in the order of the SMILES, hydrogens last

C=C(C)[C@H]1N[C@@H]1CC

Double bond: C1=C2

C1: at (2.72, 0.11, 0.68)
C2: at (1.71, -0.40, -0.02)
C3: at (1.82, -0.84, -1.45)
C4: at (0.35, -0.56, 0.57)
N5: at (0.11, 0.01, 1.90)
C6: at (-0.57, 0.59, 0.74)
C7: at (-2.05, 0.42, 0.54)
C8: at (-2.46, 0.67, -0.90)
H9: at (3.69, 0.25, 0.22)
H10: at (2.58, 0.41, 1.71)
H11: at (2.83, -0.69, -1.82)
H12: at (1.56, -1.89, -1.55)
H13: at (1.13, -0.27, -2.08)
H14: at (-0.14, -1.50, 0.35)
H15: at (-0.54, -0.58, 2.40)
H16: at (-0.17, 1.57, 0.47)
H17: at (-2.33, -0.59, 0.85)
H18: at (-2.58, 1.11, 1.21)
H19: at (-3.54, 0.56, -1.03)
H20: at (-1.97, -0.04, -1.57)
H21: at (-2.18, 1.67, -1.22)